# Electron affinities of radicals (calculated, gas phase, 298.15 K, ±3 kJ/mol)

{"radical": "CC(OC1(CO)CCC[N]C1)[Si](C)(C)C", "anion": "CC(OC1(CO)CCC[N-]C1)[Si](C)(C)C", "electron_affinity_kj_per_mol": 109}
{"radical": "CC(OC(=O)C1CC[N]C(B(O)O)C1)c1ncsn1", "anion": "CC(OC(=O)C1CC[N-]C(B(O)O)C1)c1ncsn1", "electron_affinity_kj_per_mol": 140}
{"radical": "CC(OC(=O)[C]1CCNC(B(O)O)C1)c1ncsn1", "anion": "CC(OC(=O)[C-]1CCNC(B(O)O)C1)c1ncsn1", "electron_affinity_kj_per_mol": 165}
{"radical": "CC(OB(O)c1cnn[nH]1)(B(O)O)C1C[N]Cc2[nH]nnc21", "anion": "CC(OB(O)c1cnn[nH]1)(B(O)O)C1C[N-]Cc2[nH]nnc21", "electron_affinity_kj_per_mol": 174}
{"radical": "C[C](OC1CCCS1)S(C)(=O)=O", "anion": "C[C-](OC1CCCS1)S(C)(=O)=O", "electron_affinity_kj_per_mol": 178}
{"radical": "CC(OC1(C[O])CCCNC1)[Si](C)(C)C", "anion": "CC(OC1(C[O-])CCCNC1)[Si](C)(C)C", "electron_affinity_kj_per_mol": 225}
{"radical": "[CH2]S(=O)(=O)C(C)OC1CCCS1", "anion": "[CH2-]S(=O)(=O)C(C)OC1CCCS1", "electron_affinity_kj_per_mol": 226}
{"radical": "CC([O])c1nscc1Cl", "anion": "CC([O-])c1nscc1Cl", "electron_affinity_kj_per_mol": 233}
{"radical": "CC([O])n1ccnc1", "anion": "CC([O-])n1ccnc1", "electron_affinity_kj_per_mol": 288}
{"radical": "CC(OC(=O)C1CCNC(B([O])O)C1)c1ncsn1", "anion": "CC(OC(=O)C1CCNC(B([O-])O)C1)c1ncsn1", "electron_affinity_kj_per_mol": 313}
{"radical": "CC(OB(O)c1cnn[nH]1)(B([O])O)C1CNCc2[nH]nnc21", "anion": "CC(OB(O)c1cnn[nH]1)(B([O-])O)C1CNCc2[nH]nnc21", "electron_affinity_kj_per_mol": 338}
{"radical": "CC(OB(O)c1cnn[nH]1)(B(O)O)C1CNCC2=C1N=N[N]2", "anion": "CC(OB(O)c1cnn[nH]1)(B(O)O)C1CNCc2[n-]nnc21", "electron_affinity_kj_per_mol": 403}
{"radical": "CC(OB(O)C1=CN=N[N]1)(B(O)O)C1CNCc2[nH]nnc21", "anion": "CC(OB(O)c1cnn[n-]1)(B(O)O)C1CNCc2[nH]nnc21", "electron_affinity_kj_per_mol": 406}
{"radical": "CC(OB([O])c1cnn[nH]1)(B(O)O)C1CNCc2[nH]nnc21", "anion": "CC(OB([O-])c1cnn[nH]1)(B(O)O)C1CNCc2[nH]nnc21", "electron_affinity_kj_per_mol": 444}